# Heats of reaction (computed, gas phase, 298.15 K, from a machine-learned potential, ±0.7 kcal/mol)

reaction: ΔH (kcal/mol)
Nc1ccc(CO)o1 + nitric acid, O[N+](=O)[O-] = Nc1oc(CO)cc1[N+](=O)[O-] + water, O: -34.5
Nc1ccc(CO)o1 + nitric acid, O[N+](=O)[O-] = Nc1cc([N+](=O)[O-])c(CO)o1 + water, O: -30.3
Nc1ccc(CO)o1 + chlorine, ClCl = Nc1ccc(C(O)Cl)o1 + hydrogen chloride, Cl: -32.3
Nc1ccc(CO)o1 + chlorine, ClCl = Nc1oc(CO)cc1Cl + hydrogen chloride, Cl: -27.3
Nc1ccc(CO)o1 + methane, C = methanol, CO + Cc1ccc(N)o1: 4.1
Nc1ccc(CO)o1 + chlorine, ClCl = Nc1cc(Cl)c(CO)o1 + hydrogen chloride, Cl: -27.4
Nc1ccc(CO)o1 = Nc1ccc(C=O)o1 + hydrogen, [H][H]: 12.9
O=Cc1nc(C(F)(F)F)c[nH]1 + hydrogen, [H][H] = OCc1nc(C(F)(F)F)c[nH]1: -15.9
O=Cc1nc(C(F)(F)F)c[nH]1 + water, O = OC(O)c1nc(C(F)(F)F)c[nH]1: -4.4
O=Cc1nc(C(F)(F)F)c[nH]1 + hydrogen peroxide, OO = O=C(O)c1nc(C(F)(F)F)c[nH]1 + water, O: -86.3
O=Cc1nc(C(F)(F)F)c[nH]1 + hydroxylamine, NO = ON=Cc1nc(C(F)(F)F)c[nH]1 + water, O: -14.6
O=Cc1nc(C(F)(F)F)c[nH]1 + chlorine, ClCl = O=Cc1nc(C(F)(F)F)c(Cl)[nH]1 + hydrogen chloride, Cl: -23.0
O=Cc1nc(C(F)(F)F)c[nH]1 + methane, C = formaldehyde, C=O + Cc1nc(C(F)(F)F)c[nH]1: 10.6
O=Cc1nc(C(F)(F)F)c[nH]1 + nitric acid, O[N+](=O)[O-] = O=Cc1nc(C(F)(F)F)c([N+](=O)[O-])[nH]1 + water, O: -19.4
O=Cc1nc(C(F)(F)F)c[nH]1 + methane, C = Cc1c[nH]c(C=O)n1 + fluoroform, FC(F)F: 2.4
CN(C=CC1CO1)CCC#N + 1,3-butadiene, C=CC=C = CN(CCC#N)C1CC=CCC1C1CO1: -34.0
CN(C=CC1CO1)CCC#N + hydrogen chloride, Cl = CN(CCC#N)CC(Cl)C1CO1: -7.5
CN(C=CC1CO1)CCC#N + water, O = CN(C=CC1CO1)CCC(N)=O: -17.1
CN(C=CC1CO1)CCC#N + hydrogen bromide, Br = CN(CCC#N)C(Br)CC1CO1: -17.6
CN(C=CC1CO1)CCC#N + hydrogen bromide, Br = CN(CCC#N)CC(Br)C1CO1: -10.9
CN(C=CC1CO1)CCC#N + chlorine, ClCl = CN(C=CC1(Cl)CO1)CCC#N + hydrogen chloride, Cl: -31.8
CN(C=CC1CO1)CCC#N + bromine, BrBr = CN(CCC#N)C(Br)C(Br)C1CO1: -26.0
CN(C=CC1CO1)CCC#N + water, O = CN(CCC#N)C(O)CC1CO1: -10.4
CC(=CN)C1CCC1 + hydrogen chloride, Cl = CC(C(N)Cl)C1CCC1: -16.2
CC(=CN)C1CCC1 + methane, C = ethane, CC + NC=CC1CCC1: 4.5
CC(=CN)C1CCC1 + chlorine, ClCl = NC=C(CCl)C1CCC1 + hydrogen chloride, Cl: -29.7
CC(=CN)C1CCC1 + hydrogen bromide, Br = CC(C(N)Br)C1CCC1: -17.7
CC(=CN)C1CCC1 + hydrogen chloride, Cl = CC(Cl)(CN)C1CCC1: -14.2
CC(=CN)C1CCC1 + chlorine, ClCl = CC(=CN)C1CC(Cl)C1 + hydrogen chloride, Cl: -31.9
CC(=CN)C1CCC1 + hydrogen, [H][H] = CCCCC(C)=CN: -34.1
CC(=CN)C1CCC1 + water, O = CC(C(N)O)C1CCC1: -10.9
CC(C)(C)C1CCCC(CO)N1 = C=C1CCCC(C(C)(C)C)N1 + water, O: 4.9
CC(C)(C)C1CCCC(CO)N1 + chlorine, ClCl = CC(C)(CCl)C1CCCC(CO)N1 + hydrogen chloride, Cl: -27.4
CC(C)(C)C1CCCC(CO)N1 + methane, C = isobutane, CC(C)C + CC1CCCC(CO)N1: 2.6
CC(C)(C)C1CCCC(CO)N1 + chlorine, ClCl = CC(C)(C)C1CCCC(C(O)Cl)N1 + hydrogen chloride, Cl: -36.5
CC(C)(C)C1CCCC(CO)N1 + methane, C = CC1CCCC(C(C)(C)C)N1 + methanol, CO: 6.8
CC(C)(C)C1CCCC(CO)N1 = CC(C)(C)C1CCCC(C=O)N1 + hydrogen, [H][H]: 18.9
CN(CF)C(=O)CC(N)=O + chlorine, ClCl = NC(=O)CC(=O)N(CF)CCl + hydrogen chloride, Cl: -29.0
CN(CF)C(=O)CC(N)=O + water, O = CNCF + NC(=O)CC(=O)O: 3.2
CN(CF)C(=O)CC(N)=O + methane, C = CCC(=O)N(C)CF + formamide, NC=O: 9.1
CN(CF)C(=O)CC(N)=O + water, O = CN(CF)C(=O)CC(=O)O + ammonia, N: 3.1
CN(CF)C(=O)CC(N)=O + chlorine, ClCl = CN(CF)C(=O)C(Cl)C(N)=O + hydrogen chloride, Cl: -22.2
CN(CF)C(=O)CC(N)=O + methane, C = CCC(N)=O + CN(C=O)CF: 7.5